Computed reaction enthalpies from bond strengths (gas phase, 298.15 K, bond dissociation enthalpies in kcal/mol, machine-learned potential, ±0.5 kcal/mol)

CCC1CCN(Br)C1 + C -> CBr + CCC1CCNC1; broken Br-N in CCC1CCN(Br)C1 45.5, C-H in C 104.7; formed Br-C in CBr 70.2, N-H in CCC1CCNC1 91.4; ΔH 150.2 - 161.6 = -11.4 kcal/mol

CCC1CCN(CC)C1 + ClCl -> CCCl + CCC1CCN(Cl)C1; broken C-N in CCC1CCN(CC)C1 77.7, Cl-Cl in ClCl 57.8; formed C-Cl in CCCl 84.7, N-Cl in CCC1CCN(Cl)C1 55.8; ΔH 135.5 - 140.5 = -5.0 kcal/mol

CCC1CCN(F)C1 + CCl -> CCCC1CCN(F)C1 + Cl; broken C-H in CCC1CCN(F)C1 101.3, C-Cl in CCl 83.6; formed C-C in CCCC1CCN(F)C1 88.7, H-Cl in Cl 103.0; ΔH 184.9 - 191.7 = -6.8 kcal/mol

CCC1CCN(S)C1 + BrBr -> SN1CCC(CCBr)C1 + Br; broken C-H in CCC1CCN(S)C1 101.6, Br-Br in BrBr 46.0; formed C-Br in SN1CCC(CCBr)C1 71.7, H-Br in Br 87.2; ΔH 147.6 - 158.9 = -11.3 kcal/mol